Calculated conformers (gas phase, atoms numbered as in the SMILES, hydrogens last, ±0.4 kJ/mol):

**COP(OC)OCCl**

conformer: shape, relative energy (kJ/mol)
- 1: C1-O2-P3-O4 -175°; O2-P3-O4-C5 46°; O2-P3-O6-C7 137°; P3-O6-C7-Cl8 -91°, 0.00
- 2: C1-O2-P3-O4 -173°; O2-P3-O4-C5 72°; O2-P3-O6-C7 44°; P3-O6-C7-Cl8 -102°, 2.58
- 3: C1-O2-P3-O4 -94°; O2-P3-O4-C5 -50°; O2-P3-O6-C7 -57°; P3-O6-C7-Cl8 -65°, 3.34
- 4: C1-O2-P3-O4 -80°; O2-P3-O4-C5 -44°; O2-P3-O6-C7 -165°; P3-O6-C7-Cl8 87°, 8.22

**COP(OC)OCN**

- 1: C1-O2-P3-O4 170°; O2-P3-O4-C5 -74°; O2-P3-O6-C7 -54°; P3-O6-C7-N8 162°; O6-C7-N8-H17 -61°, 0.00
- 2: C1-O2-P3-O4 -47°; O2-P3-O4-C5 178°; O2-P3-O6-C7 98°; P3-O6-C7-N8 124°; O6-C7-N8-H17 58°, 0.15
- 3: C1-O2-P3-O4 176°; O2-P3-O4-C5 -81°; O2-P3-O6-C7 -179°; P3-O6-C7-N8 94°; O6-C7-N8-H17 60°, 6.47
- 4: C1-O2-P3-O4 178°; O2-P3-O4-C5 -82°; O2-P3-O6-C7 173°; P3-O6-C7-N8 -144°; O6-C7-N8-H17 -59°, 10.26
- 5: C1-O2-P3-O4 -82°; O2-P3-O4-C5 177°; O2-P3-O6-C7 -87°; P3-O6-C7-N8 -150°; O6-C7-N8-H17 -60°, 10.30

**COP(OC)OCO**

- 1: C1-O2-P3-O4 -54°; O2-P3-O4-C5 -89°; O2-P3-O6-C7 -162°; P3-O6-C7-O8 93°; O6-C7-O8-H17 -61°; hydrogen bond O8-H···O4 2.12 Å, 0.00
- 2: C1-O2-P3-O4 70°; O2-P3-O4-C5 -171°; O2-P3-O6-C7 -41°; P3-O6-C7-O8 88°; O6-C7-O8-H17 -65°; hydrogen bond O8-H···O2 2.13 Å, 0.20
- 3: C1-O2-P3-O4 -177°; O2-P3-O4-C5 47°; O2-P3-O6-C7 130°; P3-O6-C7-O8 -92°; O6-C7-O8-H17 -67°, 5.46
- 4: C1-O2-P3-O4 79°; O2-P3-O4-C5 46°; O2-P3-O6-C7 175°; P3-O6-C7-O8 84°; O6-C7-O8-H17 -71°, 6.00
- 5: C1-O2-P3-O4 -174°; O2-P3-O4-C5 46°; O2-P3-O6-C7 151°; P3-O6-C7-O8 -84°; O6-C7-O8-H17 77°, 6.87

**COP(OC)OCSC**

- 1: C1-O2-P3-O4 175°; O2-P3-O4-C5 -73°; O2-P3-O6-C7 -45°; P3-O6-C7-S8 109°; O6-C7-S8-C9 66°, 0.00
- 2: C1-O2-P3-O4 -179°; O2-P3-O4-C5 46°; O2-P3-O6-C7 138°; P3-O6-C7-S8 -95°; O6-C7-S8-C9 -65°, 0.58
- 3: C1-O2-P3-O4 97°; O2-P3-O4-C5 51°; O2-P3-O6-C7 59°; P3-O6-C7-S8 48°; O6-C7-S8-C9 61°, 1.15
- 4: C1-O2-P3-O4 -175°; O2-P3-O4-C5 45°; O2-P3-O6-C7 163°; P3-O6-C7-S8 -117°; O6-C7-S8-C9 72°, 1.95
- 5: C1-O2-P3-O4 167°; O2-P3-O4-C5 -74°; O2-P3-O6-C7 -53°; P3-O6-C7-S8 153°; O6-C7-S8-C9 -67°, 3.73

**COP(OC)OCc1ccc(C#N)cc1**

- 1: C1-O2-P3-O4 73°; O2-P3-O4-C5 -173°; O2-P3-O6-C7 -54°; P3-O6-C7-C8 -94°; O6-C7-C8-C9 126°, 0.00
- 2: C1-O2-P3-O4 76°; O2-P3-O4-C5 -175°; O2-P3-O6-C7 -47°; P3-O6-C7-C8 -150°; O6-C7-C8-C9 -177°, 2.09
- 3: C1-O2-P3-O4 180°; O2-P3-O4-C5 -46°; O2-P3-O6-C7 -172°; P3-O6-C7-C8 151°; O6-C7-C8-C9 -180°, 2.87
- 4: C1-O2-P3-O4 -45°; O2-P3-O4-C5 176°; O2-P3-O6-C7 93°; P3-O6-C7-C8 128°; O6-C7-C8-C9 -54°, 4.09
- 5: C1-O2-P3-O4 90°; O2-P3-O4-C5 53°; O2-P3-O6-C7 76°; P3-O6-C7-C8 -176°; O6-C7-C8-C9 -132°, 5.29

**COP(OC)OCc1ccc(C(F)(F)F)cc1**

- 1: C1-O2-P3-O4 -173°; O2-P3-O4-C5 72°; O2-P3-O6-C7 45°; P3-O6-C7-C8 -95°; O6-C7-C8-C9 -57°, 0.00
- 2: C1-O2-P3-O4 -173°; O2-P3-O4-C5 73°; O2-P3-O6-C7 44°; P3-O6-C7-C8 -94°; O6-C7-C8-C9 121°, 0.13
- 3: C1-O2-P3-O4 173°; O2-P3-O4-C5 -74°; O2-P3-O6-C7 -44°; P3-O6-C7-C8 95°; O6-C7-C8-C9 -125°, 0.15
- 4: C1-O2-P3-O4 -48°; O2-P3-O4-C5 179°; O2-P3-O6-C7 83°; P3-O6-C7-C8 -98°; O6-C7-C8-C9 97°, 0.53
- 5: C1-O2-P3-O4 180°; O2-P3-O4-C5 -46°; O2-P3-O6-C7 -172°; P3-O6-C7-C8 154°; O6-C7-C8-C9 -178°, 3.11